Enthalpies of homolysis, computed (isolated molecules, 298.15 K, from a machine-learned potential, ±0.5 kcal/mol)

**COP(=O)(O)OCc1cccs1**

bond: radicals formed, enthalpy of homolysis (kcal/mol)
O-P: CO[P](=O)OCc1cccs1 + [OH], 124.2
C-H: COP(=O)(O)OCc1cc[c]s1 + [H], 117.7
C-H: COP(=O)(O)OCc1[c]ccs1 + [H], 116.7
C-H: COP(=O)(O)OCc1c[c]cs1 + [H], 115.8
O-H: COP([O])(=O)OCc1cccs1 + [H], 115.5
O-P: CO[P](=O)O + [O]Cc1cccs1, 114.6
O-P: C[O] + O=[P](O)OCc1cccs1, 113.1
C-C: [CH2]OP(=O)(O)OC + [c]1cccs1, 108.5
C-H: [CH2]OP(=O)(O)OCc1cccs1 + [H], 100.8
C-O: [CH3] + [O]P(=O)(O)OCc1cccs1, 92.2
C-H: COP(=O)(O)O[CH]c1cccs1 + [H], 87.0
C-O: COP([O])(=O)O + [CH2]c1cccs1, 77.7

**O=S(=O)(NC=Cc1[nH]cnc1OC(F)(F)F)c1cccnn1**

C-C: [CH]=CNS(=O)(=O)c1cccnn1 + FC(F)(F)Oc1[c][nH]cn1, 134.9
C-F: O=S(=O)(NC=Cc1[nH]cnc1O[C](F)F)c1cccnn1 + [F], 127.4
C-H: O=S(=O)(NC=Cc1[nH][c]nc1OC(F)(F)F)c1cccnn1 + [H], 117.7
C-O: O=S(=O)(NC=Cc1[c]nc[nH]1)c1cccnn1 + [O]C(F)(F)F, 115.2
C-H: O=S(=O)(NC=Cc1[nH]cnc1OC(F)(F)F)c1[c]ccnn1 + [H], 115.0
C-H: O=S(=O)(NC=Cc1[nH]cnc1OC(F)(F)F)c1c[c]cnn1 + [H], 113.1
C-H: O=S(=O)(N[C]=Cc1[nH]cnc1OC(F)(F)F)c1cccnn1 + [H], 111.5
C-H: O=S(=O)(NC=Cc1[nH]cnc1OC(F)(F)F)c1cc[c]nn1 + [H], 110.6
C-N: [NH]S(=O)(=O)c1cccnn1 + [CH]=Cc1[nH]cnc1OC(F)(F)F, 109.3
C-H: O=S(=O)(NC=[C]c1[nH]cnc1OC(F)(F)F)c1cccnn1 + [H], 106.8
C-S: O=[S](=O)NC=Cc1[nH]cnc1OC(F)(F)F + [c]1cccnn1, 85.0
N-H: O=S(=O)(NC=CC1=C(OC(F)(F)F)N=C[N]1)c1cccnn1 + [H], 83.2
N-H: O=S(=O)([N]C=Cc1[nH]cnc1OC(F)(F)F)c1cccnn1 + [H], 78.0
C-O: [O]c1nc[nH]c1C=CNS(=O)(=O)c1cccnn1 + F[C](F)F, 70.5
N-S: O=[S](=O)c1cccnn1 + [NH]C=Cc1[nH]cnc1OC(F)(F)F, 53.3

**O=C(O)CCC(=O)CC1CO1**

O-H: [O]C(=O)CCC(=O)CC1CO1 + [H], 110.6
C-O: O=[C]CCC(=O)CC1CO1 + [OH], 110.5
C-H: O=C(O)CCC(=O)CC1[CH]O1 + [H], 103.6
C-H: O=C(O)CCC(=O)C[C]1CO1 + [H], 102.3
C-H: O=C(O)[CH]CC(=O)CC1CO1 + [H], 96.6
C-C: O=[C]O + [CH2]CC(=O)CC1CO1, 94.6
C-H: O=C(O)C[CH]C(=O)CC1CO1 + [H], 93.8
C-H: O=C(O)CCC(=O)[CH]C1CO1 + [H], 91.1
C-C: [CH2]C(=O)CCC(=O)O + [CH]1CO1, 90.5
C-C: [CH2]CC(=O)O + O=[C]CC1CO1, 86.1
C-C: O=[C]CCC(=O)O + [CH2]C1CO1, 82.8
C-C: [CH2]C(=O)O + [CH2]C(=O)CC1CO1, 81.8

**C#CCC(O)C=Cc1ccco1**

C-H: [C]#CCC(O)C=Cc1ccco1 + [H], 133.1
C-C: [CH]=CC(O)CC#C + [c]1ccco1, 127.8
C-C: [C]#C + [CH2]C(O)C=Cc1ccco1, 127.2
C-H: C#CCC(O)C=Cc1[c]cco1 + [H], 120.1
C-H: C#CCC(O)C=Cc1c[c]co1 + [H], 119.9
C-H: C#CCC(O)C=Cc1cc[c]o1 + [H], 119.7
C-H: C#CCC(O)[C]=Cc1ccco1 + [H], 111.7
O-H: C#CCC([O])C=Cc1ccco1 + [H], 108.0
C-H: C#CCC(O)C=[C]c1ccco1 + [H], 105.5
C-C: C#CC[CH]O + [CH]=Cc1ccco1, 100.5
C-H: C#C[CH]C(O)C=Cc1ccco1 + [H], 91.3
C-O: C#CC[CH]C=Cc1ccco1 + [OH], 77.7
C-H: C#CC[C](O)C=Cc1ccco1 + [H], 75.3
C-C: C#C[CH2] + O[CH]C=Cc1ccco1, 56.7